# Heats of reaction, computed (gas phase, 298.15 K, ±0.7 kcal/mol)

reaction: type; heat of reaction (kcal/mol)
- CN(CC(N)=O)C(=O)CC#N + O = CN(CC(=O)O)C(=O)CC#N + N: hydrolysis of the C(=O)-N bond; 2.8
- CC(=O)CC(S)N=O + ClCl = CC(=O)CC(S)(Cl)N=O + Cl: chlorination of a saturated carbon; -26.2
- COC(=O)C1COC(C(C)C)C1 + ClCl = COC(=O)C1CC(C(C)C)OC1Cl + Cl: chlorination of a saturated carbon; -34.8
- CCc1cc(OC)nc(S(C)(=O)=O)n1 + ClCl = COc1cc(CCCl)nc(S(C)(=O)=O)n1 + Cl: chlorination of a saturated carbon; -28.2